# Computed heats of reaction (gas phase, 298.15 K, from a machine-learned potential, ±3 kJ/mol)

reaction: type | ΔH (kJ/mol) | ΔG (kJ/mol)
- CC(=O)OC(C)CN + methane (C) = ethylamine (CCN) + ethyl acetate (CCOC(C)=O): exchange of groups with methane | 29 | 19
- CC(=O)OC(C)CN + water (O) = acetic acid (CC(=O)O) + CC(O)CN: hydrolysis of the C(=O)-O bond | 8 | 4
- CC(=O)OC(C)CN + chlorine (ClCl) = CC(=O)OC(C)(Cl)CN + hydrogen chloride (Cl): chlorination of a saturated carbon | -124 | -119
- CC(=O)OC(C)CN + chlorine (ClCl) = CC(=O)OC(CN)CCl + hydrogen chloride (Cl): chlorination of a saturated carbon | -113 | -110
- O=[N+]([O-])c1cccc(C2CCC2)c1 + nitric acid (O[N+](=O)[O-]) = O=[N+]([O-])c1ccc(C2CCC2)cc1[N+](=O)[O-] + water (O): nitration of the aromatic ring with nitric acid | -82 | -76
- O=[N+]([O-])c1cccc(C2CCC2)c1 + chlorine (ClCl) = O=[N+]([O-])c1cccc(C2CCC2Cl)c1 + hydrogen chloride (Cl): chlorination of a saturated carbon | -135 | -132
- O=[N+]([O-])c1cccc(C2CCC2)c1 + hydrogen ([H][H]) = CCC(C)c1cccc([N+](=O)[O-])c1: opening of the four-membered ring with hydrogen | -148 | -117
- O=[N+]([O-])c1cccc(C2CCC2)c1 + chlorine (ClCl) = O=[N+]([O-])c1cccc(C2CC(Cl)C2)c1 + hydrogen chloride (Cl): chlorination of a saturated carbon | -133 | -129
- O=[N+]([O-])c1cccc(C2CCC2)c1 + chlorine (ClCl) = O=[N+]([O-])c1cccc(C2CCC2)c1Cl + hydrogen chloride (Cl): chlorination of the aromatic ring | -93 | -90
- O=[N+]([O-])c1cccc(C2CCC2)c1 + nitric acid (O[N+](=O)[O-]) = O=[N+]([O-])c1ccc([N+](=O)[O-])c(C2CCC2)c1 + water (O): nitration of the aromatic ring with nitric acid | -109 | -102
- O=[N+]([O-])c1cccc(C2CCC2)c1 + chlorine (ClCl) = O=[N+]([O-])c1ccc(Cl)c(C2CCC2)c1 + hydrogen chloride (Cl): chlorination of the aromatic ring | -122 | -119
- O=[N+]([O-])c1cccc(C2CCC2)c1 + 3 hydrogen ([H][H]) = Nc1cccc(C2CCC2)c1 + 2 water (O): reduction of the nitro group with hydrogen | -454 | -441
- CCN1CCC(CN)CC1 + chlorine (ClCl) = CC(Cl)N1CCC(CN)CC1 + hydrogen chloride (Cl): chlorination of a saturated carbon | -151 | -147
- CCN1CCC(CN)CC1 + methane (C) = ethane (CC) + CN1CCC(CN)CC1: exchange of groups with methane | 14 | 11
- CSC1CCOCC1 + hydrogen peroxide (OO) = CS(=O)C1CCOCC1 + water (O): oxidation of the sulfur atom with hydrogen peroxide | -219 | -212
- CSC1CCOCC1 + chlorine (ClCl) = CSC1CCOCC1Cl + hydrogen chloride (Cl): chlorination of a saturated carbon | -126 | -124
- CSC1CCOCC1 + chlorine (ClCl) = CSC1CCOC(Cl)C1 + hydrogen chloride (Cl): chlorination of a saturated carbon | -143 | -141